# Electron affinities of radicals (computed, gas phase, 298.15 K, ±3 kJ/mol)

radical: anion, electron affinity (kJ/mol)
CC(=O)N[C](N)C(=O)NCCc1ccccc1: CC(=O)N[C-](N)C(=O)NCCc1ccccc1, 124
CC(=O)NC([NH])C(=O)NCCc1ccccc1: CC(=O)NC([NH-])C(=O)NCCc1ccccc1, 186
[CH2]C(=O)NC1CN1c1ccc(F)cc1: [CH2-]C(=O)NC1CN1c1ccc(F)cc1, 193
[CH2]C(=O)NC(N)C(=O)NCCc1ccccc1: [CH2-]C(=O)NC(N)C(=O)NCCc1ccccc1, 204
COC(=O)c1cccc(S(=O)(=O)N[CH]C=O)c1: COC(=O)c1cccc(S(=O)(=O)N[CH-]C=O)c1, 239
CC(=O)[N]C1CN1c1ccc(F)cc1: CC(=O)[N-]C1CN1c1ccc(F)cc1, 293
CC(=O)[N]C(N)C(=O)NCCc1ccccc1: CC(=O)[N-]C(N)C(=O)NCCc1ccccc1, 325
CC(=O)NC(N)C(=O)[N]CCc1ccccc1: CC(=O)NC(N)C(=O)[N-]CCc1ccccc1, 335
FC(F)C1=N[N]C=C1: FC(F)c1cc[n-]n1, 342
COC(=O)c1cccc(S(=O)(=O)[N]CC=O)c1: COC(=O)c1cccc(S(=O)(=O)[N-]CC=O)c1, 358